## Proton affinities, computed (gas phase, 298.15 K, from a machine-learned potential, ±0.5 kcal/mol)

### CC(C)(C)C1CCC(O)C1=O

{"ion_formed": "CC(C)(C)C1CCC(O)C1=[OH+]", "atom": "O", "proton_affinity_kcal_per_mol": 202.5}
{"ion_formed": "CC(C)(C)C1CCC([OH2+])C1=O", "atom": "O", "proton_affinity_kcal_per_mol": 193.0}

### N#CCNc1ccccc1

{"ion_formed": "N#CC[NH2+]c1ccccc1", "atom": "N", "proton_affinity_kcal_per_mol": 205.0}
{"ion_formed": "[NH+]#CCNc1ccccc1", "atom": "N", "proton_affinity_kcal_per_mol": 190.0}

### c1ccc(CCCC2CS2)cc1

{"ion_formed": "c1ccc(CCCC2C[SH+]2)cc1", "atom": "S", "proton_affinity_kcal_per_mol": 204.8}